# Computed reaction thermochemistry (gas phase, 298.15 K, ±0.019 to 0.04 eV)

| reaction | ΔH (eV) | Gibbs energy of reaction (eV) | log10 K |
| --- | --- | --- | --- |
| N#CCCC(=O)S + chlorine (ClCl) → N#CCC(Cl)C(=O)S + hydrogen chloride (Cl) | -1.052 | -0.997 | 16.8 |
| N#CCCC(=O)S + chlorine (ClCl) → N#CC(Cl)CC(=O)S + hydrogen chloride (Cl) | -0.984 | -0.942 | 15.9 |
| N#CCCC(=O)S + methane (C) → hydrogen cyanide (C#N) + CCCC(=O)S | 0.369 | 0.371 | -6.3 |
| N#CCCC(=O)S + water (O) → NC(=O)CCC(=O)S | -0.826 | -0.301 | 5.1 |
| CC(O)(O)CC1CC1 → CC(O)=CC1CC1 + water (O) | 0.651 | 0.144 | -2.4 |
| CC(O)(O)CC1CC1 + hydrogen ([H][H]) → CC(C)CC(C)(O)O | -1.526 | -1.181 | 20.0 |
| CC(O)(O)CC1CC1 + chlorine (ClCl) → CC(O)(O)C(Cl)C1CC1 + hydrogen chloride (Cl) | -1.318 | -1.284 | 21.7 |
| CC(O)(O)CC1CC1 + chlorine (ClCl) → CC(O)(O)CC1(Cl)CC1 + hydrogen chloride (Cl) | -1.258 | -1.216 | 20.6 |
| CC(=S)CCl + chlorine (ClCl) → CC(=S)C(Cl)Cl + hydrogen chloride (Cl) | -1.132 | -1.104 | 18.7 |
| CC(=S)CCl + chlorine (ClCl) → S=C(CCl)CCl + hydrogen chloride (Cl) | -1.107 | -1.056 | 17.8 |
| CC(=S)CCl + methane (C) → CC(C)=S + chloromethane (CCl) | 0.067 | 0.029 | -0.5 |
| CC(=S)CCl + water (O) → CC(=S)CO + hydrogen chloride (Cl) | 0.234 | 0.250 | -4.2 |
| C#CCCc1cccc(C(C)(C)C)c1 + chlorine (ClCl) → C#CCC(Cl)c1cccc(C(C)(C)C)c1 + hydrogen chloride (Cl) | -1.270 | -1.240 | 21.0 |
| C#CCCc1cccc(C(C)(C)C)c1 + methane (C) → ethylacetylene (C#CCC) + Cc1cccc(C(C)(C)C)c1 | 0.136 | 0.001 | -0.0 |
| C#CCCc1cccc(C(C)(C)C)c1 + chlorine (ClCl) → C#CCCc1ccc(Cl)c(C(C)(C)C)c1 + hydrogen chloride (Cl) | -1.133 | -1.094 | 18.5 |
| C#CCCc1cccc(C(C)(C)C)c1 + chlorine (ClCl) → C#CCCc1cccc(C(C)(C)C)c1Cl + hydrogen chloride (Cl) | -1.108 | -1.063 | 18.0 |
| C#CCCC(=N)OC + hydrogen ([H][H]) → C#CCCC(N)OC | -0.572 | -0.204 | 3.5 |
| C#CCCC(=N)OC + chlorine (ClCl) → C#CCC(Cl)C(=N)OC + hydrogen chloride (Cl) | -1.212 | -1.180 | 19.9 |
| C#CCCC(=N)OC + hydrogen ([H][H]) → C=CCCC(=N)OC | -1.747 | -1.366 | 23.1 |
| C#CCCC(=N)OC + chlorine (ClCl) → C#CCCC(=N)OCCl + hydrogen chloride (Cl) | -1.212 | -1.191 | 20.1 |
| CC(=O)Oc1cnc(C(F)(F)F)nc1 + chlorine (ClCl) → CC(=O)Oc1cnc(C(F)(F)F)nc1Cl + hydrogen chloride (Cl) | -1.269 | -1.240 | 21.0 |
| CC(=O)Oc1cnc(C(F)(F)F)nc1 + chlorine (ClCl) → O=C(CCl)Oc1cnc(C(F)(F)F)nc1 + hydrogen chloride (Cl) | -0.937 | -0.895 | 15.1 |
| CC(=O)Oc1cnc(C(F)(F)F)nc1 + water (O) → acetic acid (CC(=O)O) + Oc1cnc(C(F)(F)F)nc1 | -0.118 | -0.178 | 3.0 |
| CC(=O)Oc1cnc(C(F)(F)F)nc1 + methane (C) → CC(=O)Oc1cnc(C)nc1 + fluoroform (FC(F)F) | -0.057 | -0.169 | 2.9 |
| CSC(CC=O)CCCl + water (O) → CSC(CCCl)CC(O)O | -0.346 | 0.160 | -2.7 |
| CSC(CC=O)CCCl + chlorine (ClCl) → CSC(Cl)(CC=O)CCCl + hydrogen chloride (Cl) | -1.202 | -1.144 | 19.3 |
| CSC(CC=O)CCCl + hydrogen peroxide (OO) → CSC(CCCl)CC(=O)O + water (O) | -3.860 | -3.797 | 64.2 |
| CSC(CC=O)CCCl + methanol (CO) → COC(O)CC(CCCl)SC | -0.474 | 0.090 | -1.5 |
| Fc1nc2ccc(Cl)cc2[nH]1 + nitric acid (O[N+](=O)[O-]) → O=[N+]([O-])c1cc(Cl)cc2[nH]c(F)nc12 + water (O) | -1.023 | -0.965 | 16.3 |
| Fc1nc2ccc(Cl)cc2[nH]1 + chlorine (ClCl) → Fc1nc2cc(Cl)c(Cl)cc2[nH]1 + hydrogen chloride (Cl) | -1.139 | -1.115 | 18.9 |
| Fc1nc2ccc(Cl)cc2[nH]1 + nitric acid (O[N+](=O)[O-]) → O=[N+]([O-])c1c(Cl)ccc2nc(F)[nH]c12 + water (O) | -1.078 | -1.004 | 17.0 |
| Fc1nc2ccc(Cl)cc2[nH]1 + chlorine (ClCl) → Fc1nc2c(Cl)cc(Cl)cc2[nH]1 + hydrogen chloride (Cl) | -1.178 | -1.158 | 19.6 |
| CC(C)CC(=O)CC=[N+]=[N-] + methane (C) → CC(=O)CC(C)C + CC=[N+]=[N-] | 0.088 | -0.041 | 0.7 |
| CC(C)CC(=O)CC=[N+]=[N-] + water (O) → CC(C)CC(O)(O)CC=[N+]=[N-] | -0.235 | 0.296 | -5.0 |
| CC(C)CC(=O)CC=[N+]=[N-] + chlorine (ClCl) → CC(C)C(Cl)C(=O)CC=[N+]=[N-] + hydrogen chloride (Cl) | -1.212 | -1.157 | 19.6 |
| CC(C)CC(=O)CC=[N+]=[N-] + hydroxylamine (NO) → CC(C)CC(CC=[N+]=[N-])=NO + water (O) | -0.473 | -0.381 | 6.4 |
| COC(=O)C12CCSC1N(P(C)C)CNC2 + chlorine (ClCl) → COC(=O)C12CCSC1N(P(C)CCl)CNC2 + hydrogen chloride (Cl) | -1.124 | -1.085 | 18.3 |
| COC(=O)C12CCSC1N(P(C)C)CNC2 + chlorine (ClCl) → COC(=O)C12CNCN(P(C)C)C1SCC2Cl + hydrogen chloride (Cl) | -1.302 | -1.285 | 21.7 |
| COC(=O)C12CCSC1N(P(C)C)CNC2 + water (O) → methanol (CO) + CP(C)N1CNCC2(C(=O)O)CCSC12 | 0.455 | 0.420 | -7.1 |
| COC(=O)C12CCSC1N(P(C)C)CNC2 + methane (C) → methyl formate (COC=O) + CP(C)N1CNCC2(C)CCSC12 | 0.545 | 0.440 | -7.4 |
| COC(=O)c1cccc(NC(=O)CF)c1 + chlorine (ClCl) → COC(=O)c1cc(NC(=O)CF)ccc1Cl + hydrogen chloride (Cl) | -1.026 | -1.002 | 16.9 |
| COC(=O)c1cccc(NC(=O)CF)c1 + chlorine (ClCl) → COC(=O)c1cccc(NC(=O)CF)c1Cl + hydrogen chloride (Cl) | -1.047 | -1.012 | 17.1 |
| COC(=O)c1cccc(NC(=O)CF)c1 + chlorine (ClCl) → COC(=O)c1cccc(NC(=O)C(F)Cl)c1 + hydrogen chloride (Cl) | -1.152 | -1.117 | 18.9 |
| COC(=O)c1cccc(NC(=O)CF)c1 + methane (C) → fluoromethane (CF) + COC(=O)c1cccc(NC(C)=O)c1 | 0.194 | 0.104 | -1.8 |
| C#CCC(OC(C)=O)c1ccc(Cl)cc1 + chlorine (ClCl) → C#CC(Cl)C(OC(C)=O)c1ccc(Cl)cc1 + hydrogen chloride (Cl) | -1.102 | -1.072 | 18.1 |
| C#CCC(OC(C)=O)c1ccc(Cl)cc1 + methane (C) → propyne (C#CC) + CC(=O)OC(C)c1ccc(Cl)cc1 | 0.051 | -0.006 | 0.1 |
| C#CCC(OC(C)=O)c1ccc(Cl)cc1 + chlorine (ClCl) → C#CCC(OC(C)=O)c1ccc(Cl)c(Cl)c1 + hydrogen chloride (Cl) | -1.184 | -1.148 | 19.4 |
| C#CCC(OC(C)=O)c1ccc(Cl)cc1 + chlorine (ClCl) → C#CCC(OC(C)=O)c1ccc(Cl)cc1Cl + hydrogen chloride (Cl) | -1.247 | -1.206 | 20.4 |